# Conformers (calculated, gas phase, atoms numbered as in the SMILES, hydrogens last, ±0.004 eV)

## Cc1ccc(C/C(S)=N/O)cc1

{"conformer": "1", "shape": "C4-C5-C6-C7 58°; C5-C6-C7-S8 66°; C6-C7-S8-H20 178°; C7-N9-O10-H21 179°", "energy_above_the_lowest_ev": 0.000}
{"conformer": "2", "shape": "C4-C5-C6-C7 -107°; C5-C6-C7-S8 63°; C6-C7-S8-H20 176°; C7-N9-O10-H21 179°", "energy_above_the_lowest_ev": 0.001}
{"conformer": "3", "shape": "C4-C5-C6-C7 60°; C5-C6-C7-S8 59°; C6-C7-S8-H20 -7°; C7-N9-O10-H21 -179°", "energy_above_the_lowest_ev": 0.003}
{"conformer": "4", "shape": "C4-C5-C6-C7 60°; C5-C6-C7-S8 59°; C6-C7-S8-H20 -7°; C7-N9-O10-H21 -179°", "energy_above_the_lowest_ev": 0.003}
{"conformer": "5", "shape": "C4-C5-C6-C7 -90°; C5-C6-C7-S8 -179°; C6-C7-S8-H20 -179°; C7-N9-O10-H21 -180°", "energy_above_the_lowest_ev": 0.075}

## Cc1ccc(C/C(S)=N\O)cc1

{"conformer": "1", "shape": "C4-C5-C6-C7 -75°; C5-C6-C7-S8 -81°; C6-C7-S8-H20 177°; C7-N9-O10-H21 176°", "energy_above_the_lowest_ev": 0.000}
{"conformer": "2", "shape": "C4-C5-C6-C7 84°; C5-C6-C7-S8 8°; C6-C7-S8-H20 177°; C7-N9-O10-H21 179°", "energy_above_the_lowest_ev": 0.003}
{"conformer": "3", "shape": "C4-C5-C6-C7 62°; C5-C6-C7-S8 65°; C6-C7-S8-H20 -28°; C7-N9-O10-H21 180°", "energy_above_the_lowest_ev": 0.008}
{"conformer": "4", "shape": "C4-C5-C6-C7 113°; C5-C6-C7-S8 -65°; C6-C7-S8-H20 29°; C7-N9-O10-H21 180°", "energy_above_the_lowest_ev": 0.011}

## Cc1ccc(C/C=N\O)cc1

{"conformer": "1", "shape": "C4-C5-C6-C7 -86°; C5-C6-C7-N8 173°; C7-N8-O9-H20 -179°", "energy_above_the_lowest_ev": 0.000}
{"conformer": "2", "shape": "C4-C5-C6-C7 115°; C5-C6-C7-N8 102°; C7-N8-O9-H20 178°", "energy_above_the_lowest_ev": 0.001}
{"conformer": "3", "shape": "C4-C5-C6-C7 109°; C5-C6-C7-N8 101°; C7-N8-O9-H20 178°", "energy_above_the_lowest_ev": 0.002}
{"conformer": "4", "shape": "C4-C5-C6-C7 -81°; C5-C6-C7-N8 152°; C7-N8-O9-H20 -178°", "energy_above_the_lowest_ev": 0.007}

## N#C/C(CC1CC1)=N/O

{"conformer": "1", "shape": "C2-C3-C4-C5 91°; C3-C4-C5-C6 -151°; C3-N8-O9-H17 -179°", "energy_above_the_lowest_ev": 0.000}
{"conformer": "2", "shape": "C2-C3-C4-C5 6°; C3-C4-C5-C6 151°; C3-N8-O9-H17 180°", "energy_above_the_lowest_ev": 0.005}
{"conformer": "3", "shape": "C2-C3-C4-C5 -66°; C3-C4-C5-C6 -80°; C3-N8-O9-H17 180°", "energy_above_the_lowest_ev": 0.005}
{"conformer": "4", "shape": "C2-C3-C4-C5 87°; C3-C4-C5-C6 -38°; C3-N8-O9-H17 -178°", "energy_above_the_lowest_ev": 0.048}

## N#C/C(CC1CC1)=N\O

{"conformer": "1", "shape": "C2-C3-C4-C5 64°; C3-C4-C5-C6 -84°; C3-N8-O9-H17 180°", "energy_above_the_lowest_ev": 0.000}
{"conformer": "2", "shape": "C2-C3-C4-C5 61°; C3-C4-C5-C6 81°; C3-N8-O9-H17 -180°", "energy_above_the_lowest_ev": 0.005}
{"conformer": "3", "shape": "C2-C3-C4-C5 81°; C3-C4-C5-C6 43°; C3-N8-O9-H17 179°", "energy_above_the_lowest_ev": 0.070}

## N#C/C(CC=O)=N\O

{"conformer": "1", "shape": "C2-C3-C4-C5 -70°; C3-C4-C5-O6 -5°; C3-N7-O8-H12 180°", "energy_above_the_lowest_ev": 0.000}
{"conformer": "2", "shape": "C2-C3-C4-C5 71°; C3-C4-C5-O6 -138°; C3-N7-O8-H12 179°", "energy_above_the_lowest_ev": 0.032}
{"conformer": "3", "shape": "C2-C3-C4-C5 -65°; C3-C4-C5-O6 -138°; C3-N7-O8-H12 180°", "energy_above_the_lowest_ev": 0.033}